Electron affinities of radicals (computed, isolated molecules, 298.15 K, ±0.6 kcal/mol)

radical	anion	electron affinity (kcal/mol)
O=C(O)[CH]C=Cc1ccccc1	O=C(O)[CH-]C=Cc1ccccc1	46.6
O=C(O)[CH]C=Cc1cccc(-c2ccccc2)c1	O=C(O)[CH-]C=Cc1cccc(-c2ccccc2)c1	48.3
O=C(O)[CH]c1cccc(C=Cc2cccs2)c1	O=C(O)[CH-]c1cccc(C=Cc2cccs2)c1	51.3
O=C(O)[CH]C=Cc1cccc(C(=O)O)c1	O=C(O)[CH-]C=Cc1cccc(C(=O)O)c1	51.6
[O]CC=Cc1cccc(C(=O)O)c1	O=C(O)c1cccc(C=CC[O-])c1	54.1
O=C(O)c1cccc(C=C[S])c1	O=C(O)c1cccc(C=C[S-])c1	59.8
[O]B(O)c1cccc(C=CC2CC2)c1	[O-]B(O)c1cccc(C=CC2CC2)c1	78.3
[O]C(=O)CC=Cc1ccccc1	O=C([O-])CC=Cc1ccccc1	83.4
[O]C(=O)c1cccc(C=CC2CC2)c1	O=C([O-])c1cccc(C=CC2CC2)c1	83.7
[O]C(=O)Cc1cccc(C=Cc2cccs2)c1	O=C([O-])Cc1cccc(C=Cc2cccs2)c1	83.9
[O]C(=O)c1cccc(C=CCc2ccccc2)c1	O=C([O-])c1cccc(C=CCc2ccccc2)c1	84.3
[O]C(=O)c1cccc(C=CS)c1	O=C([O-])c1cccc(C=CS)c1	85.8
[O]C(=O)c1cccc(C=CCC(=O)O)c1	O=C(O)CC=Cc1cccc(C(=O)[O-])c1	86.6
[O]C(=O)c1cccc(C=CCO)c1	O=C([O-])c1cccc(C=CCO)c1	86.7
[O]C(=O)CC=Cc1cccc(C(=O)O)c1	O=C([O-])CC=Cc1cccc(C(=O)O)c1	87.2
[O]C(=O)CC=Cc1cccc(-c2ccccc2)c1	O=C([O-])CC=Cc1cccc(-c2ccccc2)c1	87.5